# Computed conformers of COC/C=C/[C@H]1C[C@@H]1[S@](C)=O (isolated molecules, atoms numbered as in the SMILES, hydrogens last, from a machine-learned potential, ±0.1 kcal/mol)

conformer: shape | relative energy (kcal/mol)
1: C1-O2-C3-C4 -70°; O2-C3-C4-C5 122°; C4-C5-C6-C7 20°; C7-C8-S9-C10 79° | 0.00
2: C1-O2-C3-C4 -178°; O2-C3-C4-C5 1°; C4-C5-C6-C7 22°; C7-C8-S9-C10 79° | 0.08
3: C1-O2-C3-C4 -176°; O2-C3-C4-C5 -123°; C4-C5-C6-C7 -94°; C7-C8-S9-C10 78° | 0.22
4: C1-O2-C3-C4 -71°; O2-C3-C4-C5 119°; C4-C5-C6-C7 -28°; C7-C8-S9-C10 80° | 0.53
5: C1-O2-C3-C4 70°; O2-C3-C4-C5 -122°; C4-C5-C6-C7 -33°; C7-C8-S9-C10 79° | 0.56